# Conformers, calculated (gas phase, atoms numbered as in the SMILES, hydrogens last, from a machine-learned potential, ±0.4 kJ/mol)

## CP(C)[C@]1(C)C[C@@H]([Si](C)(C)C[Si](C)(C)C)CSC[C@H]2C[C@H]21

conformer: shape | ΔE (kJ/mol)
1: C1-P2-C4-C5 59°; C6-C7-Si8-C9 44°; C7-Si8-C11-Si12 73°; Si8-C11-Si12-C13 -42° | 0.00
2: C1-P2-C4-C5 -42°; C6-C7-Si8-C9 68°; C7-Si8-C11-Si12 75°; Si8-C11-Si12-C13 -166° | 1.10
3: C1-P2-C4-C5 60°; C6-C7-Si8-C9 38°; C7-Si8-C11-Si12 -170°; Si8-C11-Si12-C13 77° | 1.18
4: C1-P2-C4-C5 59°; C6-C7-Si8-C9 165°; C7-Si8-C11-Si12 164°; Si8-C11-Si12-C13 47° | 1.29
5: C1-P2-C4-C5 -44°; C6-C7-Si8-C9 -58°; C7-Si8-C11-Si12 165°; Si8-C11-Si12-C13 45° | 5.40

## C/C(=C\[Si](C)(C)C)OC(F)(F)F

1: C2-C3-Si4-C5 -180°; C1-C2-O8-C9 -179°; C2-O8-C9-F10 61° | 0.00
2: C2-C3-Si4-C5 -177°; C1-C2-O8-C9 52°; C2-O8-C9-F10 -77° | 5.27